**Calculated enthalpies of isomers (isolated molecules, 298.15 K, ±0.2 kcal/mol)**

**C10H10N2OSi**

isomer	ΔH relative to the lowest isomer listed (kcal/mol)
N#Cc1ccc(CC(=O)/N=C/[SiH3])cc1	0.5
N#Cc1ccc(CC(=O)/N=C\[SiH3])cc1	0.0

**C6H10O3S**

isomer	ΔH relative to the lowest isomer listed (kcal/mol)
C=COC/C=C\S(C)(=O)=O	2.3
C=COC/C=C/S(C)(=O)=O	0.0

**C8H13NO3**

isomer	ΔH relative to the lowest isomer listed (kcal/mol)
C=C(CN)CO/C=C/OC(C)=O	0.0
C=C(CN)CO/C=C\OC(C)=O	0.1

**C8H9N3**

isomer	ΔH relative to the lowest isomer listed (kcal/mol)
c1nnnc2c1[C@@H]1CCC[C@H]21	0.0
c1nnnc2c1[C@@H]1CCC[C@@H]21	31.4